## Calculated geometry (gas phase, Å, at the energy minimum)

29
C11H16OS
H 0.08 2.03 2.88
H -2.40 1.21 1.17
H 3.88 -1.04 -2.20
C -0.24 -0.62 1.11
C -1.53 -0.57 0.27
H 1.53 2.39 1.31
H -0.43 -1.19 2.02
H 0.51 -1.16 0.54
C 3.29 -0.21 -1.82
S 2.11 2.04 -1.65
H -2.85 -0.29 1.98
C 3.06 0.93 -2.54
H -3.57 0.12 0.42
H 2.80 -0.96 0.20
C 2.70 -0.17 -0.53
H -2.86 -2.04 -0.59
C -1.26 0.12 -1.07
C -1.96 -2.01 0.01
C 1.28 1.41 0.91
C -2.65 0.16 1.01
H -1.18 -2.55 -0.52
H -0.47 -0.38 -1.62
O -0.29 1.17 2.66
C 0.32 0.70 1.52
H -2.16 -2.53 0.95
H -0.96 1.16 -0.92
H -2.17 0.11 -1.68
H 3.40 1.17 -3.53
C 2.01 0.99 -0.28
SMILES: CC(C)(C)C/C(O)=C\c1cccs1

35
C16H12BrN3O3
H 2.55 -0.52 -1.84
C 5.28 -0.85 -2.06
H -2.37 0.25 5.51
C -0.29 -0.00 0.17
N -5.18 1.37 -2.94
N 2.91 -0.25 1.50
H 4.66 -0.90 -2.95
H 6.65 -0.68 1.42
C 4.44 -0.64 -0.84
Br -6.36 0.58 -0.06
H 5.85 -1.77 -1.98
O 6.38 -0.73 0.50
C -3.71 0.40 -1.25
C -4.21 0.48 -2.67
H -4.46 0.40 2.07
H -0.76 0.01 2.66
C -1.83 0.15 2.60
C 2.34 -0.29 0.29
H -1.75 0.15 -2.03
O -1.74 0.15 4.79
C -3.86 0.37 1.17
H 6.00 -0.04 -2.17
C 4.23 -0.39 1.55
O -3.67 -0.19 -3.54
C -2.48 0.23 1.29
C -2.34 0.23 -1.13
H -5.56 1.36 -3.87
H -5.73 1.79 -2.21
C 0.91 -0.13 0.24
C -1.70 0.15 0.12
C -4.46 0.46 -0.07
C 5.03 -0.58 0.43
H 4.69 -0.35 2.53
C 3.07 -0.49 -0.89
N -2.54 0.26 3.66
SMILES: Cc1cc(C#Cc2cc(C(N)=O)c(Br)cc2/C=N/O)ncc1O

35
C16H12BrN3O3
C 0.59 -1.87 -1.59
H -3.86 5.20 -0.27
C 1.17 -3.04 -2.06
H -2.59 5.57 3.16
H -2.32 5.99 -0.50
C -2.82 5.03 -0.54
H -2.78 4.65 -1.56
H -1.52 3.63 3.71
O 2.86 -3.38 2.81
Br 2.57 -5.54 -1.58
C -1.55 3.42 2.65
C -1.05 2.00 0.94
C -1.63 2.86 0.00
H 1.89 -4.01 -5.19
H 2.79 -4.29 -3.74
N -1.01 2.27 2.25
O 0.01 -2.85 -4.11
C 1.32 -1.92 2.09
C 0.04 -0.28 0.16
C -2.19 4.06 0.41
C 1.87 -3.53 0.22
O -2.69 5.50 2.21
C 1.01 -3.26 -3.55
C -0.46 0.76 0.52
N 1.99 -2.34 3.10
C -2.15 4.33 1.78
H 0.67 -1.09 2.35
C 0.65 -1.50 -0.24
N 2.04 -3.82 -4.22
H 3.28 -3.53 3.66
C 1.31 -2.34 0.68
H 0.07 -1.24 -2.29
C 1.80 -3.86 -1.13
H -1.63 2.58 -1.04
H 2.35 -4.20 0.90
SMILES: Cc1cc(C#Cc2cc(C(N)=O)c(Br)cc2/C=N\O)ncc1O

30
C12H14ClNO2
O 1.57 5.35 0.38
O 2.66 4.72 2.15
C -0.67 -2.64 -1.03
H -0.52 1.34 -1.04
H 0.22 -0.76 -1.63
H -1.73 -3.10 0.81
Cl -2.06 -1.32 -3.00
H -1.84 -3.61 -2.57
H 0.37 -1.47 1.32
H -0.33 -2.89 -3.15
C 1.43 3.14 1.02
N 1.92 4.51 1.20
H 1.38 -1.84 -0.86
C 0.34 -1.50 -0.83
C 0.49 0.55 0.68
C 1.34 0.87 1.75
H -0.19 -3.60 -0.80
H -1.98 -0.24 -0.16
H -2.79 -2.49 -0.45
H 1.62 0.10 2.45
H 0.32 3.65 -0.73
C -1.55 -0.97 0.53
C -1.80 -2.38 -0.00
H 2.46 2.42 2.74
C -0.03 -0.85 0.51
C 0.13 1.56 -0.21
C -1.16 -2.77 -2.46
C 1.81 2.16 1.93
C 0.59 2.86 -0.05
H -1.98 -0.80 1.51
SMILES: O=[N+]([O-])c1ccc([C@H]2CC[C@@H](CCl)C2)cc1